**Calculated reaction thermochemistry (isolated molecules, 298.15 K, machine-learned potential, ±0.8 kcal/mol)**

| reaction | type | heat of reaction (kcal/mol) | Gibbs energy of reaction (kcal/mol) |
| --- | --- | --- | --- |
| CCc1nc(CO)cc(C(F)(F)F)n1 + chlorine (ClCl) → OCc1cc(C(F)(F)F)nc(CCCl)n1 + hydrogen chloride (Cl) | chlorination of a saturated carbon | -28.2 | -27.2 |
| CCc1nc(N)cc(Cl)n1 + chlorine (ClCl) → Nc1cc(Cl)nc(CCCl)n1 + hydrogen chloride (Cl) | chlorination of a saturated carbon | -28.7 | -27.8 |
| CCc1nc(N)cc(NC(C)=O)n1 + nitric acid (O[N+](=O)[O-]) → CCc1nc(N)c([N+](=O)[O-])c(NC(C)=O)n1 + water (O) | nitration of the aromatic ring with nitric acid | -26.3 | -23.6 |
| CCc1nc(S)cc(C2CC2)n1 + chlorine (ClCl) → CC(Cl)c1nc(S)cc(C2CC2)n1 + hydrogen chloride (Cl) | chlorination of a saturated carbon | -30.6 | -29.7 |
| CCc1nc(SC)cc([N+](=O)[O-])n1 + methane (C) → ethane (CC) + CSc1cc([N+](=O)[O-])nc(C)n1 | exchange of groups with methane | 2.7 | 1.3 |
| CN(C)c1cc(C=O)nc(C(=O)O)n1 + hydrogen peroxide (OO) → CN(C)c1cc(C(=O)O)nc(C(=O)O)n1 + water (O) | oxidation of the C(=O)-H group with hydrogen peroxide | -87.5 | -85.8 |